Computed reaction enthalpies from bond strengths (isolated molecules, 298.15 K, bond dissociation enthalpies in kcal/mol, ±0.6 kcal/mol):

ClC1CCC(Cc2ccccc2)CC1 + hydrogen sulfide (S) → SCc1ccccc1 + chlorocyclohexane (ClC1CCCCC1)
Broken: C-C in ClC1CCC(Cc2ccccc2)CC1 77.7, S-H in hydrogen sulfide (S) 90.9
Formed: C-S in SCc1ccccc1 62.3, C-H in chlorocyclohexane (ClC1CCCCC1) 99.3
ΔH = 168.6 - 161.6 = 7.0 kcal/mol

N#CC1CCC(F)CC1 + hydrogen fluoride (F) → fluorine (FF) + cyanocyclohexane (N#CC1CCCCC1)
Broken: F-C in N#CC1CCC(F)CC1 115.6, F-H in hydrogen fluoride (F) 136.3
Formed: F-F in fluorine (FF) 38.3, C-H in cyanocyclohexane (N#CC1CCCCC1) 99.2
ΔH = 251.9 - 137.5 = 114.4 kcal/mol